Tautomers, calculated (isolated molecules, 298.15 K, ±0.5 kcal/mol)

| tautomer A | tautomer B | ΔH (A to B) (kcal/mol) | ΔG (A to B) (kcal/mol) |
| --- | --- | --- | --- |
| O=Cc1ccccc1S | OC=C1C=CC=CC1=S | 9.7 | 10.4 |
| O=Cc1ccccc1S | O=CC1=CC=CCC1=S | 27.7 | 26.7 |
| O=Cc1ccccc1S | O=CC1C=CC=CC1=S | 29.4 | 28.7 |
| CCc1nc(OC)ccc1S(C)(=O)=O | CC=C1NC(OC)=CC=C1S(C)(=O)=O | 23.5 | 22.9 |
| CC(=O)C1CC(S(C)(=O)=O)CO1 | CC(O)=C1CC(S(C)(=O)=O)CO1 | 6.1 | 6.2 |
| CC(=O)C1CC(S(C)(=O)=O)CO1 | C=C(O)C1CC(S(C)(=O)=O)CO1 | 11.2 | 11.6 |
| COC1CCC(C(C)=O)C1 | COC1CCC(=C(C)O)C1 | 9.4 | 9.3 |
| COC1CCC(C(C)=O)C1 | C=C(O)C1CCC(OC)C1 | 12.0 | 12.1 |
| CC(=O)Oc1ccc(N)cc1 | C=C(O)Oc1ccc(N)cc1 | 24.1 | 24.6 |
| CC(=O)OC1CCSCSC1 | C=C(O)OC1CCSCSC1 | 25.7 | 26.6 |
| O=[N+]([O-])c1nc2ccc(C3CC3)cc2[nH]1 | O=[N+]([O-])c1nc2cc(C3CC3)ccc2[nH]1 | 0.4 | 0.4 |
| O=[N+]([O-])c1ccc(-c2cc(CO)[nH]n2)cc1 | O=[N+]([O-])c1ccc(-c2cc(CO)n[nH]2)cc1 | 1.8 | 1.7 |